## Conformers (calculated, isolated molecules, atoms numbered as in the SMILES, hydrogens last, from a machine-learned potential, ±0.4 kJ/mol)

### CC#C[C@@H](Br)CCOC(F)(F)F

conformer	shape	energy above the lowest (kJ/mol)
1	C3-C4-C6-C7 175°; C4-C6-C7-O8 -60°; C6-C7-O8-C9 180°; C7-O8-C9-F10 -179°	0.00
2	C3-C4-C6-C7 61°; C4-C6-C7-O8 62°; C6-C7-O8-C9 179°; C7-O8-C9-F10 60°	0.21
3	C3-C4-C6-C7 -56°; C4-C6-C7-O8 178°; C6-C7-O8-C9 -179°; C7-O8-C9-F10 61°	3.63
4	C3-C4-C6-C7 -56°; C4-C6-C7-O8 179°; C6-C7-O8-C9 -180°; C7-O8-C9-F10 -60°	3.72
5	C3-C4-C6-C7 175°; C4-C6-C7-O8 -175°; C6-C7-O8-C9 178°; C7-O8-C9-F10 59°	5.84

### CS[C@@]1(C(=O)OCP(C)C)C[C@H](N)[C@H](OCc2nncs2)CS1

conformer	shape	energy above the lowest (kJ/mol)
1	C1-S2-C3-C4 63°; S2-C3-C4-O5 91°; C3-C4-O6-C7 -171°; C4-O6-C7-P8 99°; O6-C7-P8-C9 52°; S2 on C3 axial; C4 on C3 equatorial; N13 on C12 equatorial; O15 on C14 axial	0.00
2	C1-S2-C3-C4 -72°; S2-C3-C4-O5 94°; C3-C4-O6-C7 -177°; C4-O6-C7-P8 105°; O6-C7-P8-C9 52°; S2 on C3 axial; C4 on C3 equatorial; N13 on C12 equatorial; O15 on C14 axial	2.68
3	C1-S2-C3-C4 -73°; S2-C3-C4-O5 91°; C3-C4-O6-C7 -178°; C4-O6-C7-P8 104°; O6-C7-P8-C9 52°; S2 on C3 axial; C4 on C3 equatorial; N13 on C12 equatorial; O15 on C14 axial	3.52
4	C1-S2-C3-C4 -70°; S2-C3-C4-O5 99°; C3-C4-O6-C7 175°; C4-O6-C7-P8 -168°; O6-C7-P8-C9 53°	15.88
5	C1-S2-C3-C4 -84°; S2-C3-C4-O5 -104°; C3-C4-O6-C7 -179°; C4-O6-C7-P8 85°; O6-C7-P8-C9 177°; S2 on C3 equatorial; C4 on C3 axial; N13 on C12 axial; O15 on C14 equatorial	18.71

### C[Si](C)(C)[C@@]1(C(=O)C[C@@H]2CCO[C@@H](CO)C2)C[C@H]2C[C@H]2N1

conformer	shape	energy above the lowest (kJ/mol)
1	C1-Si2-C5-C6 -71°; Si2-C5-C6-O7 -116°; C5-C6-C8-C9 164°; C6-C8-C9-C10 -162°; O12-C13-C14-O15 -51°; C8 on C9 equatorial; C14 on C13 axial; hydrogen bond O15-H···O12 2.19 Å; hydrogen bond N21-H···O7 2.10 Å	0.00
2	C1-Si2-C5-C6 175°; Si2-C5-C6-O7 -101°; C5-C6-C8-C9 126°; C6-C8-C9-C10 69°; O12-C13-C14-O15 -50°; C8 on C9 equatorial; C14 on C13 axial; hydrogen bond O15-H···O12 2.18 Å; hydrogen bond N21-H···O7 2.13 Å	0.59
3	C1-Si2-C5-C6 54°; Si2-C5-C6-O7 -108°; C5-C6-C8-C9 136°; C6-C8-C9-C10 -67°; O12-C13-C14-O15 -168°; C8 on C9 equatorial; C14 on C13 axial; hydrogen bond N21-H···O7 2.10 Å	4.35
4	C1-Si2-C5-C6 -178°; Si2-C5-C6-O7 -95°; C5-C6-C8-C9 101°; C6-C8-C9-C10 -165°; O12-C13-C14-O15 -171°; C8 on C9 equatorial; C14 on C13 axial	4.81
5	C1-Si2-C5-C6 56°; Si2-C5-C6-O7 54°; C5-C6-C8-C9 87°; C6-C8-C9-C10 -168°; O12-C13-C14-O15 -50°; C8 on C9 equatorial; C14 on C13 axial; hydrogen bond O15-H···O12 2.18 Å	7.62